Isomers of C6H8ClN3O, calculated (gas phase, 298.15 K, ±0.2 kcal/mol)

isomer: relative enthalpy (kcal/mol)
- C[C@H]1c2n[nH]nc2O[C@]1(C)Cl: 1.8
- C[C@H]1c2n[nH]nc2O[C@@]1(C)Cl: 0.0